# Bonds broken and formed, computed (gas phase, 298.15 K, bond dissociation enthalpies in kJ/mol, machine-learned potential, ±2 kJ/mol)

CC(=O)CNCS + [H][H] (hydrogen) → NCS + CC(C)=O (acetone); broken N-C in CC(=O)CNCS 329.7, H-H in [H][H] (hydrogen) 435.4; formed N-H in NCS 421.2, C-H in CC(C)=O (acetone) 403.2; ΔH 765.1 - 824.4 = -59.3 kJ/mol

CC(=O)NCNCC=O + [H][H] (hydrogen) → CNC(C)=O (N-methylacetamide) + NCC=O; broken C-N in CC(=O)NCNCC=O 340.6, H-H in [H][H] (hydrogen) 435.4; formed C-H in CNC(C)=O (N-methylacetamide) 391.9, N-H in NCC=O 421.6; ΔH 776.0 - 813.5 = -37.5 kJ/mol

CC(=O)NCNCCl + O (water) → CC(=O)O (acetic acid) + NCNCCl; broken C-N in CC(=O)NCNCCl 411.4, O-H in O (water) 496.4; formed C-O in CC(=O)O (acetic acid) 457.5, N-H in NCNCCl 423.5; ΔH 907.8 - 881.0 = 26.8 kJ/mol

CC(=O)OCNCC#N + CCl (chloromethane) → CCC#N + CC(=O)OCNCl; broken C-N in CC(=O)OCNCC#N 327.8, C-Cl in CCl (chloromethane) 349.7; formed C-C in CCC#N 350.1, N-Cl in CC(=O)OCNCl 259.5; ΔH 677.5 - 609.6 = 67.9 kJ/mol

CC(=O)OCNCCl + CCl (chloromethane) → CC(=O)OCNC(C)Cl + Cl (hydrogen chloride); broken C-H in CC(=O)OCNCCl 412.4, C-Cl in CCl (chloromethane) 349.7; formed C-C in CC(=O)OCNC(C)Cl 379.6, H-Cl in Cl (hydrogen chloride) 431.1; ΔH 762.1 - 810.7 = -48.6 kJ/mol

CC(=O)OCNCN + S (hydrogen sulfide) → CC(=O)OCNCS + N (ammonia); broken C-N in CC(=O)OCNCN 341.8, S-H in S (hydrogen sulfide) 380.5; formed C-S in CC(=O)OCNCS 285.2, N-H in N (ammonia) 448.6; ΔH 722.3 - 733.8 = -11.5 kJ/mol